**Computed reaction enthalpies from bond strengths (gas phase, 298.15 K, bond dissociation enthalpies in kJ/mol, ±2 kJ/mol)**

C#Cc1ccnc(N)c1 + Cl (hydrogen chloride) -> C#Cc1ccnc(Cl)c1 + N (ammonia): ΔH 35.8 kJ/mol
  broken: C-N in C#Cc1ccnc(N)c1 441.4, Cl-H in Cl (hydrogen chloride) 431.1
  formed: C-Cl in C#Cc1ccnc(Cl)c1 388.1, N-H in N (ammonia) 448.6

C#Cc1ccnc(S)c1 + Br (hydrogen bromide) -> Sc1cc(Br)ccn1 + C#C (acetylene): ΔH 47.6 kJ/mol
  broken: C-C in C#Cc1ccnc(S)c1 579.4, Br-H in Br (hydrogen bromide) 364.7
  formed: C-Br in Sc1cc(Br)ccn1 339.3, C-H in C#C (acetylene) 557.2

C=Cc1ccnc(F)c1 + [H][H] (hydrogen) -> C=Cc1ccncc1 + F (hydrogen fluoride): ΔH -55.3 kJ/mol
  broken: C-F in C=Cc1ccnc(F)c1 528.8, H-H in [H][H] (hydrogen) 435.4
  formed: C-H in C=Cc1ccncc1 449.2, F-H in F (hydrogen fluoride) 570.3